Calculated positions (Å), relaxed molecules. Atoms in the order of the SMILES, hydrogens last

## N[C@H](CF)C1CCC1

20
N[C@H](CF)C1CCC1
N 1.897 0.854 0.803
C 0.690 0.903 -0.015
C -0.037 2.190 0.282
F 0.760 3.273 -0.079
C -0.198 -0.276 0.317
C -1.446 -0.546 -0.553
C -1.156 -2.057 -0.412
C 0.300 -1.694 -0.044
H 2.429 0.021 0.588
H 2.488 1.648 0.592
H 0.901 0.882 -1.094
H -0.964 2.260 -0.285
H -0.237 2.273 1.350
H -0.465 -0.238 1.375
H -2.406 -0.173 -0.204
H -1.281 -0.210 -1.578
H -1.681 -2.480 0.443
H -1.319 -2.690 -1.280
H 0.795 -2.275 0.731
H 0.933 -1.665 -0.933

Angles: N1–C2–C3 108°, N1–C2–C5 110°, C3–C2–C5 110°, C2–C3–F4 110°, C2–C5–C6 119°, C2–C5–C8 118°, C6–C5–C8 88°, C5–C6–C7 88°, C6–C7–C8 88°, C5–C8–C7 88°

## C=C/C=C(/C=C)C(=O)C(C)C

25
C=C/C=C(/C=C)C(=O)C(C)C
C -3.442 -0.671 1.599
C -2.180 -0.338 1.295
C -1.184 -1.319 0.913
C 0.088 -1.049 0.549
C 1.012 -2.119 0.197
C 2.322 -1.958 -0.031
C 0.585 0.369 0.483
O 0.727 1.036 1.486
C 0.827 0.938 -0.905
C -0.524 1.417 -1.447
C 1.844 2.067 -0.874
H -4.166 0.076 1.884
H -3.771 -1.701 1.570
H -1.873 0.699 1.345
H -1.502 -2.357 0.916
H 0.584 -3.114 0.155
H 2.798 -0.987 0.022
H 2.952 -2.802 -0.266
H 1.182 0.126 -1.542
H -0.913 2.225 -0.826
H -1.259 0.613 -1.466
H -0.404 1.795 -2.461
H 2.807 1.723 -0.500
H 1.986 2.469 -1.876
H 1.503 2.867 -0.221

Double bonds: C1=C2, C3=C4, C5=C6, C7=O8

Angles: C1–C2–C3 123°, C2–C3–C4 126°, C3–C4–C5 121°, C3–C4–C7 121°, C5–C4–C7 118°, C4–C5–C6 125°, C4–C7–O8 121°, C4–C7–C9 116°, O8–C7–C9 122°, C7–C9–C10 107°, C7–C9–C11 111°, C10–C9–C11 111°

## C=C[C@H](CCl)OC(=O)CBr

18
C=C[C@H](CCl)OC(=O)CBr
C -2.281 -1.026 -0.618
C -1.241 -1.041 0.213
C 0.166 -0.826 -0.251
C 1.071 -1.944 0.213
Cl 2.717 -1.758 -0.439
O 0.682 0.381 0.347
C 0.419 1.516 -0.317
O -0.130 1.583 -1.382
C 0.916 2.707 0.458
Br -0.377 3.132 1.841
H -2.146 -0.843 -1.674
H -3.287 -1.180 -0.257
H -1.379 -1.192 1.277
H 0.201 -0.726 -1.333
H 0.686 -2.897 -0.137
H 1.147 -1.952 1.297
H 0.982 3.568 -0.194
H 1.853 2.497 0.958

Double bonds: C1=C2, C7=O8

Angles: C1–C2–C3 123°, C2–C3–C4 111°, C2–C3–O6 109°, C4–C3–O6 106°, C3–C4–Cl5 111°, C3–O6–C7 116°, O6–C7–O8 125°, O6–C7–C9 110°, O8–C7–C9 124°, C7–C9–Br10 109°

## NCC(=O)C(=O)CO

15
NCC(=O)C(=O)CO
N 0.918 2.012 -1.921
C 1.083 0.854 -1.074
C -0.144 0.449 -0.287
O -1.206 1.024 -0.347
C -0.006 -0.765 0.631
O 1.059 -1.333 0.750
C -1.230 -1.222 1.376
O -0.945 -2.332 2.176
H 0.656 2.814 -1.363
H 0.150 1.865 -2.563
H 1.896 1.017 -0.364
H 1.394 -0.008 -1.666
H -2.010 -1.450 0.644
H -1.600 -0.386 1.975
H -0.014 -2.541 2.036

Double bonds: C3=O4, C5=O6

Angles: N1–C2–C3 115°, C2–C3–O4 124°, C2–C3–C5 117°, O4–C3–C5 119°, C3–C5–O6 121°, C3–C5–C7 118°, O6–C5–C7 122°, C5–C7–O8 111°

## Cc1ccc(COC(=O)CC(F)F)cc1

27
Cc1ccc(COC(=O)CC(F)F)cc1
C 3.416 2.405 -1.697
C 2.074 1.959 -1.192
C 1.856 1.747 0.169
C 0.609 1.358 0.643
C -0.453 1.170 -0.239
C -1.793 0.719 0.252
O -1.956 -0.713 0.083
C -1.456 -1.468 1.065
O -0.958 -1.044 2.076
C -1.565 -2.934 0.732
C -1.765 -3.757 1.976
F -3.013 -3.539 2.469
F -1.686 -5.076 1.660
C -0.241 1.383 -1.600
C 1.007 1.769 -2.069
H 4.216 2.053 -1.047
H 3.474 3.494 -1.733
H 3.601 2.031 -2.702
H 2.672 1.885 0.866
H 0.458 1.180 1.699
H -2.597 1.145 -0.342
H -1.938 0.963 1.301
H -0.630 -3.237 0.260
H -2.379 -3.120 0.035
H -1.049 -3.542 2.765
H -1.058 1.240 -2.297
H 1.154 1.927 -3.131

Double bond: C8=O9
Aromatic bonds: C2:C3, C2:C15, C3:C4, C4:C5, C5:C14, C14:C15

Angles: C1–C2–C3 121°, C1–C2–C15 121°, C3–C2–C15 118°, C2–C3–C4 121°, C3–C4–C5 120°, C4–C5–C6 121°, C4–C5–C14 119°, C6–C5–C14 120°, C5–C6–O7 111°, C6–O7–C8 115°, O7–C8–O9 125°, O7–C8–C10 111°, O9–C8–C10 124°, C8–C10–C11 111°, C10–C11–F12 110°, C10–C11–F13 109°, F12–C11–F13 107°, C5–C14–C15 121°, C2–C15–C14 121°

## C=C[C@H](S)OC/C=C\C(F)(F)F

21
C=C[C@H](S)OC/C=C\C(F)(F)F
C -0.506 -0.473 -3.392
C 0.461 0.025 -2.627
C 0.557 -0.186 -1.151
S 2.142 -1.008 -0.734
O -0.565 -0.898 -0.703
C -0.726 -0.867 0.707
C -1.252 0.468 1.142
C -0.747 1.257 2.090
C 0.475 0.924 2.888
F 0.386 -0.260 3.506
F 0.686 1.847 3.830
F 1.579 0.879 2.125
H -0.506 -0.297 -4.457
H -1.306 -1.062 -2.970
H 1.266 0.610 -3.053
H 0.637 0.778 -0.637
H 2.005 -1.979 -1.645
H 0.209 -1.132 1.200
H -1.462 -1.638 0.933
H -2.130 0.810 0.607
H -1.201 2.206 2.333

Double bonds: C1=C2, C7=C8

Angles: C1–C2–C3 124°, C2–C3–S4 110°, C2–C3–O5 110°, S4–C3–O5 113°, C3–O5–C6 113°, O5–C6–C7 110°, C6–C7–C8 127°, C7–C8–C9 124°, C8–C9–F10 113°, C8–C9–F11 111°, C8–C9–F12 112°, F10–C9–F11 107°, F10–C9–F12 107°, F11–C9–F12 107°

## CC(=O)C[SiH2]OCF

17
CC(=O)C[SiH2]OCF
C 0.902 -0.893 2.219
C -0.183 -0.665 1.200
O -1.245 -0.158 1.499
C 0.125 -1.057 -0.216
Si 0.868 0.361 -1.197
O -0.125 1.670 -1.185
C -1.499 1.600 -1.298
F -1.837 0.827 -2.395
H 0.599 -0.496 3.183
H 1.103 -1.962 2.304
H 1.827 -0.418 1.890
H 0.839 -1.883 -0.254
H -0.795 -1.360 -0.719
H 2.119 0.819 -0.571
H 1.131 -0.113 -2.565
H -1.945 1.129 -0.424
H -1.882 2.602 -1.472

Double bond: C2=O3

Angles: C1–C2–O3 122°, C1–C2–C4 117°, O3–C2–C4 121°, C2–C4–Si5 112°, C4–Si5–O6 111°, Si5–O6–C7 124°, O6–C7–F8 110°

## CN(C)/C=C/[C@H](O)Br

18
CN(C)/C=C/[C@H](O)Br
C -0.864 1.861 0.211
N 0.397 1.259 -0.157
C 1.067 1.878 -1.284
C 0.497 -0.105 -0.056
C -0.394 -0.943 0.505
C -0.080 -2.369 0.639
O -1.174 -3.140 0.295
Br 0.421 -2.808 2.557
H -0.763 2.943 0.170
H -1.124 1.577 1.229
H -1.678 1.555 -0.456
H 0.490 1.788 -2.211
H 2.035 1.405 -1.431
H 1.226 2.934 -1.075
H 1.424 -0.506 -0.450
H -1.340 -0.616 0.909
H 0.831 -2.655 0.118
H -0.972 -4.060 0.486

Double bond: C4=C5

Angles: C1–N2–C3 115°, C1–N2–C4 117°, C3–N2–C4 117°, N2–C4–C5 127°, C4–C5–C6 120°, C5–C6–O7 111°, C5–C6–Br8 110°, O7–C6–Br8 108°